Isomers (computed, gas phase, 298.15 K, machine-learned potential, ±0.2 kcal/mol)

**C7H13O2PS**

isomer	relative enthalpy (kcal/mol)
CS[C@H](O)/C=C\C(=O)P(C)C	1.4
CS[C@H](O)/C=C/C(=O)P(C)C	0.0

**C11H20F2**

isomer	relative enthalpy (kcal/mol)
CC(C)(C)[C@@H]1CC[C@H](C(F)F)CC1	1.3
CC(C)(C)[C@@H]1CC[C@@H](C(F)F)CC1	0.0

**C20H28O2S**

isomer	relative enthalpy (kcal/mol)
CC[C@H](CCc1ccccc1)C(=O)[C@H]1C[C@H](C)CCS[C@@H]1C=O	0.0
CC[C@H](CCc1ccccc1)C(=O)[C@@H]1C[C@H](C)CCS[C@H]1C=O	2.0
CC[C@H](CCc1ccccc1)C(=O)[C@H]1C[C@@H](C)CCS[C@H]1C=O	3.7
CC[C@H](CCc1ccccc1)C(=O)[C@H]1C[C@H](C)CCS[C@H]1C=O	4.1

**C9H11NO2S**

isomer	relative enthalpy (kcal/mol)
CC(=O)CC/C(=N/O)c1cccs1	1.3
CC(=O)CC/C(=N\O)c1cccs1	0.0

**C8H10OS**

isomer	relative enthalpy (kcal/mol)
CC#CCC(=O)/C=C\SC	3.1
CC#CCC(=O)/C=C/SC	0.0

**C11H15F3O**

isomer	relative enthalpy (kcal/mol)
CC(C)(C)[C@@H]1C=C[C@H](OC(F)(F)F)C=C1	0.4
CC(C)(C)[C@@H]1C=C[C@@H](OC(F)(F)F)C=C1	0.0

**C11H7BrN6O2**

isomer	relative enthalpy (kcal/mol)
CO/C(C#Cc1noc(C#N)n1)=C/[C@H](Br)c1nnc[nH]1	0.0
CO/C(C#Cc1noc(C#N)n1)=C\[C@H](Br)c1nnc[nH]1	1.7

**C5H6F3N**

isomer	relative enthalpy (kcal/mol)
FC/C=C/C=N\C(F)F	3.6
FC/C=C\C=N/C(F)F	6.9
FC/C=C/C=N/C(F)F	0.0
FC/C=C\C=N\C(F)F	2.1